Calculated positions (Å), a relaxed molecule. Atoms in no particular order

atom x y z
C1 -1.019 0.041 -0.695
O2 2.063 2.019 1.756
O3 0.142 1.926 0.254
P4 0.499 2.005 1.785
H5 -0.806 -1.627 -3.646
C6 -0.545 -3.861 -2.223
C7 -0.987 -0.175 -2.070
H8 -0.913 -0.865 1.246
C9 -0.710 -2.533 -1.702
H10 2.424 0.007 2.127
C11 -1.155 1.431 -0.148
H12 -0.649 -3.170 0.347
C13 -0.742 -2.327 -0.321
C14 -0.833 -1.456 -2.580
H15 -1.832 1.446 0.704
N16 -0.409 -4.931 -2.642
O17 -0.141 0.997 2.625
C18 2.733 0.788 1.438
H19 -1.080 0.665 -2.746
H20 -0.086 3.566 3.095
H21 2.507 0.498 0.414
C22 -0.898 -1.042 0.178
O23 0.160 3.497 2.169
H24 3.794 0.983 1.544
H25 -1.515 2.117 -0.911

Bonds of each atom but hydrogen, with their lengths:
C1: C7 1.392, C11 1.500, C22 1.396
O2: P4 1.564, C18 1.437
O3: P4 1.574, C11 1.445
P4: O2 1.564, O3 1.574, O17 1.460, O23 1.577
C6: C9 1.436, N16 1.157
C7: C1 1.392, C14 1.387, H19 1.082
C9: C6 1.436, C13 1.397, C14 1.395
C11: C1 1.500, O3 1.445, H15 1.088, H25 1.087
C13: C9 1.397, H12 1.080, C22 1.387
C14: H5 1.080, C7 1.387, C9 1.395
N16: C6 1.157
O17: P4 1.460
C18: O2 1.437, H10 1.086, H21 1.088, H24 1.084
C22: C1 1.396, H8 1.083, C13 1.387
O23: P4 1.577, H20 0.961

Double bond: P4=O17
Triple bond: C6#N16
Aromatic bonds: C1:C7, C1:C22, C7:C14, C9:C13, C9:C14, C13:C22

SMILES: CO[P@@](=O)(O)OCc1ccc(C#N)cc1

Atoms in the order of the SMILES: C18, O2, P4, O17, O23, O3, C11, C1, C7, C14, C9, C6, N16, C13, C22